# Arch cut from table salt, Na10Cl10, calculated

Root-mean-square spreads of the atoms along three axes (Å): as cut 8.5 × 3.2 × 0.0, relaxed 5.9 × 1.8 × 0.5

Energy released: 4.3 eV, ±2%

---

# Giraffe cut from magnesium oxide, Mg32O32

Root-mean-square spreads of the atoms along three axes (Å): as cut 5.9 × 3.3 × 1.3, relaxed 6.3 × 2.4 × 1.4

Energy released: 26.7 eV, ±2%